Relaxed molecules, calculated positions (Å). Atoms in the order of the SMILES, hydrogens last

26
C8H15O2P
C -0.646 1.742 1.286
P 0.985 1.191 0.657
C 1.856 2.802 0.597
C 0.557 1.085 -1.174
O 0.001 2.262 -1.690
C -0.382 -0.077 -1.391
O -1.513 0.148 -1.774
C 0.112 -1.477 -1.126
C -0.879 -2.274 -0.318
C -0.820 -2.199 1.181
C -0.395 -3.455 0.467
H -1.034 2.576 0.704
H -1.356 0.915 1.255
H -0.530 2.050 2.325
H 2.827 2.679 0.120
H 1.274 3.544 0.053
H 2.023 3.143 1.619
H 1.505 0.860 -1.678
H -0.902 2.017 -1.944
H 0.270 -1.942 -2.104
H 1.077 -1.443 -0.617
H -1.862 -2.346 -0.760
H -0.041 -1.588 1.617
H -1.751 -2.217 1.727
H -1.038 -4.318 0.534
H 0.662 -3.675 0.436

SMILES: CP(C)[C@H](O)C(=O)CC1CC1

27
C13H10BrF3
F -1.666 5.169 -0.891
C -0.344 4.983 -0.824
F 0.188 5.488 -1.943
F 0.106 5.739 0.189
C 0.018 3.540 -0.640
C -0.934 2.613 -0.232
C -0.570 1.290 -0.036
C 0.748 0.868 -0.242
C 1.181 -0.515 -0.058
C 0.395 -1.569 0.236
C 0.924 -2.903 0.391
C 0.216 -4.021 0.672
C -1.213 -4.074 0.876
C -1.930 -5.172 1.146
Br -1.198 -6.897 1.312
C 1.691 1.820 -0.646
C 1.336 3.144 -0.846
H -1.955 2.925 -0.070
H -1.323 0.585 0.285
H 2.244 -0.693 -0.186
H -0.670 -1.425 0.356
H 1.996 -3.005 0.264
H 0.750 -4.958 0.757
H -1.785 -3.157 0.811
H -2.998 -5.157 1.291
H 2.715 1.511 -0.808
H 2.074 3.867 -1.165

SMILES: FC(F)(F)c1ccc(/C=C/C=C\C=C/Br)cc1

18
C5H7NO4S
C -2.240 -0.291 -0.844
S -0.869 0.871 -0.862
O -0.601 1.194 -2.282
C 0.448 -0.359 -0.362
C 0.997 -0.954 -1.645
O 2.161 -0.910 -1.946
C 1.499 0.326 0.436
C 1.424 0.759 1.693
N 0.257 0.598 2.539
O -0.771 0.123 2.059
O 0.381 0.951 3.700
H -2.023 -1.132 -1.499
H -3.099 0.258 -1.223
H -2.416 -0.611 0.180
H -0.064 -1.130 0.211
H 0.255 -1.439 -2.294
H 2.436 0.497 -0.078
H 2.226 1.250 2.217

SMILES: C[S@](=O)[C@@H](C=O)/C=C\[N+](=O)[O-]

15
C4H7ClN2O
N 0.035 -2.022 0.290
C -0.344 -1.311 1.374
O -1.141 -1.704 2.204
C 0.321 0.034 1.567
N 0.237 1.072 0.840
C -0.535 1.044 -0.389
C 0.351 1.415 -1.556
Cl 1.564 0.137 -1.894
H 0.667 -1.640 -0.392
H -0.377 -2.927 0.148
H 0.872 0.117 2.500
H -1.048 0.100 -0.583
H -1.289 1.829 -0.304
H -0.227 1.537 -2.466
H 0.913 2.318 -1.341

SMILES: NC(=O)/C=N\CCCl

19
C6H10BrNO
O 2.739 0.771 -1.441
N 1.693 1.350 -1.388
C 1.277 1.873 -0.057
Br 2.565 1.560 1.351
C -0.108 1.329 0.267
C -0.168 -0.166 0.497
C -1.564 -0.798 0.696
C -1.069 -2.026 -0.096
C 0.042 -1.136 -0.692
H 1.239 2.953 -0.200
H -0.754 1.593 -0.575
H -0.479 1.861 1.144
H 0.486 -0.447 1.322
H -2.319 -0.246 0.134
H -1.916 -0.946 1.715
H -1.764 -2.500 -0.785
H -0.654 -2.783 0.567
H -0.278 -0.677 -1.629
H 1.031 -1.568 -0.831

SMILES: O=N[C@H](Br)CC1CCC1

20
C4H9O6P
C -1.509 -0.021 2.604
O -0.269 0.062 1.933
C 0.099 -1.169 1.359
C 1.359 -0.921 0.555
C 1.140 0.166 -0.455
O 1.835 1.140 -0.595
O 0.041 -0.075 -1.217
P -0.425 0.878 -2.450
O -1.784 0.587 -2.845
O 0.679 0.582 -3.544
O -0.128 2.326 -1.968
H -1.722 0.964 3.004
H -1.463 -0.743 3.423
H -2.305 -0.314 1.915
H -0.700 -1.541 0.711
H 0.291 -1.918 2.135
H 2.178 -0.611 1.196
H 1.642 -1.830 0.023
H 0.312 0.074 -4.273
H 0.731 2.362 -1.511

SMILES: COCCC(=O)OP(=O)(O)O

25
C9H13BO2
C 0.513 1.354 -3.885
C 0.405 1.128 -2.445
C 0.312 0.956 -1.253
C 0.184 0.726 0.192
C -1.053 1.428 0.704
C -1.902 0.886 1.577
C -1.706 -0.470 2.185
C -0.285 -0.977 1.973
C 0.180 -0.785 0.527
B 1.573 -1.489 0.191
O 2.247 -1.258 -0.965
O 2.170 -2.376 1.038
H 1.555 1.462 -4.181
H 0.085 0.522 -4.440
H -0.016 2.262 -4.168
H 1.057 1.187 0.671
H -1.237 2.420 0.313
H -2.779 1.448 1.872
H -1.938 -0.428 3.251
H -2.422 -1.172 1.745
H -0.243 -2.033 2.252
H 0.393 -0.439 2.643
H -0.576 -1.242 -0.127
H 1.802 -0.612 -1.520
H 1.681 -2.501 1.849

SMILES: CC#C[C@H]1C=CCC[C@@H]1B(O)O

26
C8H15FN2
C -1.560 -1.304 -0.359
C -0.263 -0.632 -0.811
C 0.676 -1.716 -1.348
C -0.568 0.359 -1.932
C 0.435 0.109 0.378
N 1.751 0.582 -0.047
C 0.555 -0.850 1.509
N 0.674 -1.586 2.395
C -0.375 1.324 0.859
C 0.040 1.906 2.191
F 1.325 2.448 2.115
H -1.380 -2.057 0.408
H -2.285 -0.588 0.025
H -2.018 -1.801 -1.215
H 0.998 -2.395 -0.557
H 1.555 -1.283 -1.824
H 0.154 -2.306 -2.100
H 0.319 0.936 -2.191
H -0.895 -0.190 -2.815
H -1.368 1.046 -1.659
H 2.385 -0.195 -0.177
H 2.147 1.185 0.661
H -0.298 2.093 0.092
H -1.425 1.046 0.955
H -0.630 2.716 2.472
H 0.055 1.155 2.978

SMILES: CC(C)(C)[C@](N)(C#N)CCF